Bond dissociation enthalpies, computed (gas phase, 298.15 K, machine-learned potential, ±0.5 kcal/mol)

C1CCC2CNCC2C1:

bond  radicals formed                         bond dissociation enthalpy (kcal/mol)
C-H   [CH]1CCC2CNCC2C1 + [H] (hydrogen atom)  98.7
C-H   [CH]1CCCC2CNCC12 + [H] (hydrogen atom)  98.1
C-H   C1CCC2CNC[C]2C1 + [H] (hydrogen atom)   95.0
C-H   [CH]1NCC2CCCCC12 + [H] (hydrogen atom)  90.1
N-H   C1CCC2C[N]CC2C1 + [H] (hydrogen atom)   91.2

C1CCC2CNCCC2COC1:

bond  radicals formed                            bond dissociation enthalpy (kcal/mol)
C-H   [CH]1CCC2CNCCC2COC1 + [H] (hydrogen atom)  96.9
C-H   [CH]1CCOCC2CCNCC2C1 + [H] (hydrogen atom)  94.5
C-H   [CH]1CCCOCC2CCNCC12 + [H] (hydrogen atom)  94.2
C-H   C1CC[C]2CNCCC2COC1 + [H] (hydrogen atom)   96.7
C-H   [CH]1NCCC2COCCCCC12 + [H] (hydrogen atom)  92.0
N-H   C1CCC2C[N]CCC2COC1 + [H] (hydrogen atom)   93.5
C-H   [CH]1CC2COCCCCC2CN1 + [H] (hydrogen atom)  90.0
C-H   [CH]1CNCC2CCCCOCC12 + [H] (hydrogen atom)  98.2
C-H   C1CCC2CNCC[C]2COC1 + [H] (hydrogen atom)   95.4
C-H   [CH]1OCCCCC2CNCCC12 + [H] (hydrogen atom)  94.1
C-H   [CH]1CCCC2CNCCC2CO1 + [H] (hydrogen atom)  92.9

C1CCC2COC2CC1:

bond  radicals formed                         bond dissociation enthalpy (kcal/mol)
C-H   [CH]1CCC2COC2CC1 + [H] (hydrogen atom)  98.7
C-H   [CH]1CCCC2OCC2C1 + [H] (hydrogen atom)  98.0
C-H   [CH]1CCCCC2OCC12 + [H] (hydrogen atom)  97.4
C-H   C1CC[C]2COC2CC1 + [H] (hydrogen atom)   98.4
C-H   [CH]1OC2CCCCCC12 + [H] (hydrogen atom)  95.0
C-H   C1CC[C]2OCC2CC1 + [H] (hydrogen atom)   93.5
C-H   [CH]1CCCCC2COC12 + [H] (hydrogen atom)  97.9
C-H   [CH]1CCCC2COC2C1 + [H] (hydrogen atom)  97.8